## Conformers (computed, isolated molecules, atoms numbered as in the SMILES, hydrogens last, ±0.4 kJ/mol)

### CO[C@@H]1COC[C@@H](C(=O)O[C@@H]2OCCCS2)[C@H](Sc2nnon2)C1

conformer: shape, ΔE (kJ/mol)
1: C1-O2-C3-C4 -69°; C6-C7-C8-O9 77°; C7-C8-O10-C11 173°; C8-O10-C11-O12 -91°; C7-C17-S18-C19 156°; O10 on C11 axial, 0.00
2: C1-O2-C3-C4 -53°; C6-C7-C8-O9 7°; C7-C8-O10-C11 178°; C8-O10-C11-O12 -87°; C7-C17-S18-C19 76°; O10 on C11 equatorial, 7.88
3: C1-O2-C3-C4 -85°; C6-C7-C8-O9 53°; C7-C8-O10-C11 -177°; C8-O10-C11-O12 -86°; C7-C17-S18-C19 84°; O10 on C11 equatorial, 9.93
4: C1-O2-C3-C4 -164°; C6-C7-C8-O9 63°; C7-C8-O10-C11 178°; C8-O10-C11-O12 -83°; C7-C17-S18-C19 94°; O10 on C11 equatorial, 13.07
5: C1-O2-C3-C4 -84°; C6-C7-C8-O9 68°; C7-C8-O10-C11 176°; C8-O10-C11-O12 -85°; C7-C17-S18-C19 156°; O10 on C11 axial, 16.83

### CO[C@@H]1COC[C@@H](C(=O)O[C@H]2OCCCS2)[C@H](Sc2nnon2)C1

1: C1-O2-C3-C4 79°; C6-C7-C8-O9 -73°; C7-C8-O10-C11 -175°; C8-O10-C11-O12 87°; C7-C17-S18-C19 147°; O10 on C11 axial, 0.00
2: C1-O2-C3-C4 -163°; C6-C7-C8-O9 52°; C7-C8-O10-C11 -180°; C8-O10-C11-O12 79°; C7-C17-S18-C19 89°; O10 on C11 axial, 1.72
3: C1-O2-C3-C4 -155°; C6-C7-C8-O9 -92°; C7-C8-O10-C11 -177°; C8-O10-C11-O12 83°; C7-C17-S18-C19 161°; O10 on C11 equatorial, 3.39
4: C1-O2-C3-C4 -158°; C6-C7-C8-O9 -90°; C7-C8-O10-C11 -171°; C8-O10-C11-O12 81°; C7-C17-S18-C19 -70°, 5.95
5: C1-O2-C3-C4 -155°; C6-C7-C8-O9 110°; C7-C8-O10-C11 178°; C8-O10-C11-O12 141°; C7-C17-S18-C19 -79°, 7.80

### FC(F)(F)[C@@H]1CNCc2nc3ccccc3nc21

1: F1-C2-C5-C6 -56°, 0.00
2: F1-C2-C5-C6 74°, 4.17
3: F1-C2-C5-C6 -45°, 6.18